Deprotonation enthalpies of N#CC(COC(F)(F)F)C(=O)O, computed (gas phase, 298.15 K, ±0.5 kcal/mol):

ion formed,atom,deprotonation enthalpy (kcal/mol)
N#CC(COC(F)(F)F)C(=O)[O-],O,320.1
N#C[C-](COC(F)(F)F)C(=O)O,C,322.7